Proton affinities (computed, isolated molecules, 298.15 K, ±1.8 kJ/mol)

COc1ncnc(F)n1

ion formed	atom	proton affinity (kJ/mol)
COc1nc(F)nc[nH+]1	N	859.8
COc1nc[nH+]c(F)n1	N	850.1
COc1ncnc(F)[nH+]1	N	841.8
C[OH+]c1ncnc(F)n1	O	712.0

[SiH3]CN=C=S

ion formed	atom	proton affinity (kJ/mol)
[SiH3]CN=C=[SH+]	S	808.2
[SiH3]C[NH+]=C=S	N	803.9